Bond dissociation enthalpy by substituent (calculated, gas phase, 298.15 K, ±0.03 eV)

{"substituent": "allyl", "molecule": "C=CCCC(=O)NCOc1ccccc1", "product": "C=CCC[C]=O + [NH]COc1ccccc1", "bond_dissociation_enthalpy_ev": 4.254}
{"substituent": "isopropyl", "molecule": "CC(C)CC(=O)NCOc1ccccc1", "product": "CC(C)C[C]=O + [NH]COc1ccccc1", "bond_dissociation_enthalpy_ev": 4.237}
{"substituent": "cyanomethyl", "molecule": "N#CCCC(=O)NCOc1ccccc1", "product": "N#CCC[C]=O + [NH]COc1ccccc1", "bond_dissociation_enthalpy_ev": 4.252}
{"substituent": "cyclopropyl", "molecule": "O=C(CC1CC1)NCOc1ccccc1", "product": "O=[C]CC1CC1 + [NH]COc1ccccc1", "bond_dissociation_enthalpy_ev": 4.246}
{"substituent": "trifluoromethoxy", "molecule": "O=C(COC(F)(F)F)NCOc1ccccc1", "product": "O=[C]COC(F)(F)F + [NH]COc1ccccc1", "bond_dissociation_enthalpy_ev": 4.352}
{"substituent": "H", "molecule": "CC(=O)NCOc1ccccc1", "product": "C[C]=O + [NH]COc1ccccc1", "bond_dissociation_enthalpy_ev": 4.187}
{"substituent": "vinyl", "molecule": "C=CCC(=O)NCOc1ccccc1", "product": "C=CC[C]=O + [NH]COc1ccccc1", "bond_dissociation_enthalpy_ev": 4.242}